Elephant cut from zinc oxide, Zn27O27, heated, 1.5 ps at each temperature, computed

temperature (K),bonds left from before heating,pieces,outcome
300,96%,1,bends but holds
700,90%,1,bends but holds
1100,82%,1,rearranges
1600,69%,1,loses its order
2200,65%,1,loses its order and draws into a ball

Spider cut from cubic boron nitride, B13H26N13, heated, 1.5 ps at each temperature

{"temperature (K)": "300", "bonds left from before heating": "100%", "pieces": "1", "outcome": "holds its shape"}
{"temperature (K)": "700", "bonds left from before heating": "98%", "pieces": "1", "outcome": "holds its shape"}
{"temperature (K)": "1100", "bonds left from before heating": "98%", "pieces": "1", "outcome": "holds its shape"}
{"temperature (K)": "1600", "bonds left from before heating": "90%", "pieces": "3", "outcome": "loses a piece"}
{"temperature (K)": "2200", "bonds left from before heating": "77%", "pieces": "3", "outcome": "loses a piece"}

Pieces at the end of 1600 K: B13H24N13 and 2 H

Relaxed (Å):
N -2.59 -0.94 -0.89
N -2.66 0.87 0.87
B -1.79 -1.89 0.02
B -1.81 0.03 -1.82
B -2.11 -0.20 1.55
B -1.79 1.83 -0.01
N -0.83 -2.71 -0.88
N -0.92 -0.94 -2.68
N -0.93 -0.88 0.88
N -0.86 0.93 -0.92
N -0.92 2.60 1.01
B 0.07 -1.80 -1.84
B -0.15 -0.11 -3.77
B 0.02 0.04 -0.02
B 0.04 1.76 -1.89
B 0.19 2.08 1.64
N 0.94 -0.86 -0.93
N 0.76 0.80 -2.88
N 0.91 0.92 0.96
N 1.34 2.32 -1.11
B 1.94 -1.75 -0.10
B 1.74 0.02 -1.95
B 1.72 0.04 1.99
B 1.91 1.77 0.21
N 2.32 -1.12 1.22
N 2.39 1.24 -1.15
H -3.59 -1.01 -0.97
H -3.52 1.26 1.22
H -2.48 -2.60 0.71
H -2.56 0.68 -2.49
H -2.56 -0.70 2.54
H -2.48 2.56 -0.67
H -1.34 -3.38 -1.44
H -0.19 -3.26 -0.31
H -1.54 -1.56 -3.21
H -0.38 -1.38 1.57
H -1.35 3.40 1.44
H 0.75 -2.52 -2.53
H 0.53 -0.84 -4.46
H -0.92 0.57 -4.42
H -0.52 2.69 -2.40
H 0.70 2.55 2.60
H 1.31 1.35 -3.52
H 1.71 3.20 -1.45
H 2.94 -2.04 -0.72
H 1.45 -2.83 0.26
H 2.61 -0.57 -2.53
H 2.57 0.68 2.55
H 0.97 -0.44 2.84
H 2.66 2.46 0.81
H 2.98 -1.67 1.75
H 3.27 1.59 -1.49

Spider cut from silicon, H22Si16, heated, 1.5 ps at each temperature

{"temperature (K)": "300", "bonds left from before heating": "100%", "pieces": "1", "outcome": "holds its shape"}
{"temperature (K)": "700", "bonds left from before heating": "100%", "pieces": "1", "outcome": "holds its shape"}
{"temperature (K)": "1100", "bonds left from before heating": "100%", "pieces": "1", "outcome": "holds its shape"}
{"temperature (K)": "1600", "bonds left from before heating": "100%", "pieces": "1", "outcome": "holds its shape"}
{"temperature (K)": "2200", "bonds left from before heating": "100%", "pieces": "1", "outcome": "holds its shape"}

Relaxed (Å):
Si (-4.03, -1.33, -1.29); Si (-2.70, -2.72, 0.05); Si (-2.68, 0.01, -2.64); Si (-1.32, -4.03, -1.30); Si (-1.37, -1.35, -4.01); Si (-1.38, -1.40, 1.44); Si (-1.23, 1.31, -1.35); Si (-0.00, -2.67, -2.66); Si (-0.02, -0.04, 0.13); Si (0.49, 2.19, -2.66); Si (1.30, -1.23, -1.38); Si (1.36, 1.34, 1.43); Si (1.41, 3.92, -1.39); Si (2.16, 0.52, -2.69); Si (2.72, 2.70, 0.11); Si (3.92, 1.40, -1.42); H (-4.92, -2.16, -2.13); H (-4.88, -0.48, -0.42); H (-3.58, -3.60, 0.86); H (-3.52, 0.90, -3.48); H (-2.15, -4.93, -2.14); H (-0.45, -4.88, -0.44); H (-2.23, -2.20, -4.87); H (-0.53, -0.50, -4.89); H (-2.23, -0.56, 2.31); H (-0.54, -2.26, 2.31); H (-1.98, 2.37, -0.64); H (0.88, -3.51, -3.51); H (0.05, 2.60, -4.02); H (2.39, -1.97, -0.69); H (0.50, 2.18, 2.30); H (2.20, 0.49, 2.31); H (0.36, 4.74, -0.74); H (2.28, 4.80, -2.20); H (2.55, 0.09, -4.05); H (3.59, 3.55, 0.97); H (4.74, 0.34, -0.80); H (4.80, 2.28, -2.22)

Spider cut from zinc oxide, Zn21O21

Root-mean-square spreads of the atoms along three axes (Å): as cut 3.9 × 2.9 × 1.6, relaxed 3.8 × 3.0 × 1.1

Energy released: 29.6 eV, ±2%